## Bond dissociation enthalpies (calculated, isolated molecules, 298.15 K, ±0.5 kcal/mol)

### CSc1csc(N)n1

| bond | radicals formed | bond dissociation enthalpy (kcal/mol) |
| --- | --- | --- |
| C-S | methyl radical, [CH3] + Nc1nc([S])cs1 | 65.1 |
| N-H | CSc1csc([NH])n1 + hydrogen atom, [H] | 84.5 |
| C-S | C[S] + Nc1n[c]cs1 | 88.3 |
| C-H | [CH2]Sc1csc(N)n1 + hydrogen atom, [H] | 94.7 |
| C-N | CSc1cs[c]n1 + amino radical, [NH2] | 105.6 |
| C-H | CSc1[c]sc(N)n1 + hydrogen atom, [H] | 114.9 |

### CSc1csc(OC(C)=O)n1

| bond | radicals formed | bond dissociation enthalpy (kcal/mol) |
| --- | --- | --- |
| C-O | CSc1csc([O])n1 + acetyl radical, C[C]=O | 58.7 |
| C-S | methyl radical, [CH3] + CC(=O)Oc1nc([S])cs1 | 67.3 |
| C-S | C[S] + CC(=O)Oc1n[c]cs1 | 88.9 |
| C-C | CSc1csc(O[C]=O)n1 + methyl radical, [CH3] | 94.4 |
| C-H | [CH2]Sc1csc(OC(C)=O)n1 + hydrogen atom, [H] | 95.2 |
| C-O | CSc1cs[c]n1 + CC([O])=O | 97.4 |
| C-H | [CH2]C(=O)Oc1nc(SC)cs1 + hydrogen atom, [H] | 99.0 |
| C-H | CSc1[c]sc(OC(C)=O)n1 + hydrogen atom, [H] | 119.1 |

### CSc1csc(S(C)(=O)=O)n1

| bond | radicals formed | bond dissociation enthalpy (kcal/mol) |
| --- | --- | --- |
| C-S | methyl radical, [CH3] + CS(=O)(=O)c1nc([S])cs1 | 69.0 |
| C-S | CSc1csc([S](=O)=O)n1 + methyl radical, [CH3] | 73.6 |
| C-S | CSc1cs[c]n1 + C[S](=O)=O | 77.8 |
| C-S | C[S] + CS(=O)(=O)c1n[c]cs1 | 89.2 |
| C-H | [CH2]Sc1csc(S(C)(=O)=O)n1 + hydrogen atom, [H] | 95.3 |
| C-H | [CH2]S(=O)(=O)c1nc(SC)cs1 + hydrogen atom, [H] | 104.6 |
| C-H | CSc1[c]sc(S(C)(=O)=O)n1 + hydrogen atom, [H] | 119.3 |

### CSc1csc(SC)n1

| bond | radicals formed | bond dissociation enthalpy (kcal/mol) |
| --- | --- | --- |
| C-S | CSc1csc([S])n1 + methyl radical, [CH3] | 65.1 |
| C-S | methyl radical, [CH3] + CSc1nc([S])cs1 | 65.9 |
| C-S | CSc1cs[c]n1 + C[S] | 87.0 |
| C-S | C[S] + CSc1n[c]cs1 | 88.4 |
| C-H | [CH2]Sc1csc(SC)n1 + hydrogen atom, [H] | 94.8 |
| C-H | [CH2]Sc1nc(SC)cs1 + hydrogen atom, [H] | 95.5 |
| C-H | CSc1[c]sc(SC)n1 + hydrogen atom, [H] | 119.2 |

### CSc1csc([N+](=O)[O-])n1

| bond | radicals formed | bond dissociation enthalpy (kcal/mol) |
| --- | --- | --- |
| C-N | CSc1cs[c]n1 + O=[N+][O-] | 65.4 |
| C-S | methyl radical, [CH3] + O=[N+]([O-])c1nc([S])cs1 | 69.8 |
| C-S | C[S] + O=[N+]([O-])c1n[c]cs1 | 89.5 |
| C-H | [CH2]Sc1csc([N+](=O)[O-])n1 + hydrogen atom, [H] | 95.4 |
| C-H | CSc1[c]sc([N+](=O)[O-])n1 + hydrogen atom, [H] | 119.2 |

### CSc1cscn1

| bond | radicals formed | bond dissociation enthalpy (kcal/mol) |
| --- | --- | --- |
| C-S | methyl radical, [CH3] + [S]c1cscn1 | 67.7 |
| C-S | C[S] + [c]1cscn1 | 88.2 |
| C-H | [CH2]Sc1cscn1 + hydrogen atom, [H] | 94.7 |
| C-H | CSc1cs[c]n1 + hydrogen atom, [H] | 111.3 |
| C-H | CSc1[c]scn1 + hydrogen atom, [H] | 119.6 |

### CSc1nc(Br)cs1

| bond | radicals formed | bond dissociation enthalpy (kcal/mol) |
| --- | --- | --- |
| C-S | methyl radical, [CH3] + [S]c1nc(Br)cs1 | 68.2 |
| C-Br | CSc1n[c]cs1 + bromine atom, [Br] | 82.0 |
| C-S | C[S] + Brc1cs[c]n1 | 88.2 |
| C-H | [CH2]Sc1nc(Br)cs1 + hydrogen atom, [H] | 95.8 |
| C-H | CSc1nc(Br)[c]s1 + hydrogen atom, [H] | 120.0 |

### CSc1nc(C(C)(C)C)cs1

| bond | radicals formed | bond dissociation enthalpy (kcal/mol) |
| --- | --- | --- |
| C-S | methyl radical, [CH3] + CC(C)(C)c1csc([S])n1 | 67.3 |
| C-C | CSc1nc([C](C)C)cs1 + methyl radical, [CH3] | 76.2 |
| C-S | C[S] + CC(C)(C)c1cs[c]n1 | 86.7 |
| C-H | [CH2]Sc1nc(C(C)(C)C)cs1 + hydrogen atom, [H] | 95.3 |
| C-H | [CH2]C(C)(C)c1csc(SC)n1 + hydrogen atom, [H] | 102.8 |
| C-C | CSc1n[c]cs1 + tert-butyl radical, C[C](C)C | 104.1 |
| C-H | CSc1nc(C(C)(C)C)[c]s1 + hydrogen atom, [H] | 118.0 |